Calculated conformers (gas phase, atoms numbered as in the SMILES, hydrogens last, from a machine-learned potential, ±0.4 kJ/mol)

Cl[C@@H]1CC[C@H](Cc2ccccc2)C1

conformer  shape                               energy above the lowest (kJ/mol)
1          C4-C5-C6-C7 59°; C5-C6-C7-C8 72°    0.00
2          C4-C5-C6-C7 61°; C5-C6-C7-C8 -102°  0.05
3          C4-C5-C6-C7 64°; C5-C6-C7-C8 -101°  2.77
4          C4-C5-C6-C7 -63°; C5-C6-C7-C8 93°   5.06
5          C4-C5-C6-C7 -63°; C5-C6-C7-C8 -88°  5.40

Cl[C@@H]1CC[C@@H](c2ccncc2)C1

conformer  shape              energy above the lowest (kJ/mol)
1          C4-C5-C6-C7 -131°  0.00
2          C4-C5-C6-C7 137°   3.34